**Deprotonation enthalpies (computed, gas phase, 298.15 K, ±0.5 kcal/mol)**

**ON=Cc1ccno1**

ion formed: atom, deprotonation enthalpy (kcal/mol)
[O-]N=Cc1ccno1: O, 344.1

**NCc1ncc(F)cn1**

[NH-]Cc1ncc(F)cn1: N, 387.9

**C#CCC#CC**

[C-]#CCC#CC: C, 378.9